Geometry (computed, isolated molecules, Å, at the energy minimum):

NC[C@@H]([C@H]1CCOCS1)[C@H]1C[C@H](CCO)CNCS1, C13H26N2O2S2:

45
NC[C@@H]([C@H]1CCOCS1)[C@H]1C[C@H](CCO)CNCS1
N 0.226 1.288 -2.834
C 0.757 -0.034 -2.498
C -0.006 -0.610 -1.306
C 0.303 -2.093 -0.962
C -0.775 -3.079 -1.419
C -0.712 -3.440 -2.892
O 0.472 -4.156 -3.203
C 1.607 -3.343 -3.105
S 1.951 -2.727 -1.432
C 0.142 0.305 -0.078
C -0.970 0.062 0.938
C -1.042 0.972 2.172
C -1.386 2.424 1.819
C -1.561 3.348 3.020
O -0.351 3.893 3.505
C 0.136 0.794 3.137
N 1.293 1.663 2.897
C 1.873 1.661 1.564
S 1.818 0.113 0.621
H 0.848 1.765 -3.472
H -0.665 1.202 -3.307
H 1.808 0.073 -2.234
H 0.700 -0.732 -3.336
H -1.071 -0.568 -1.570
H 0.355 -2.167 0.124
H -1.758 -2.654 -1.197
H -0.673 -4.003 -0.849
H -1.535 -4.102 -3.154
H -0.779 -2.545 -3.524
H 1.528 -2.506 -3.804
H 2.470 -3.950 -3.368
H 0.090 1.329 -0.450
H -1.921 0.162 0.401
H -0.916 -0.973 1.287
H -1.902 0.594 2.737
H -0.643 2.868 1.155
H -2.325 2.403 1.258
H -2.089 2.808 3.818
H -2.187 4.194 2.737
H 0.353 3.234 3.370
H 0.422 -0.263 3.124
H -0.201 1.032 4.147
H 2.008 1.414 3.567
H 2.923 1.933 1.649
H 1.387 2.412 0.943

Rotational constants (GHz): 0.681, 0.156, 0.152

NC[C@@H]([C@@H](O)S(N)(=O)=O)[C@H]1CN1, C5H13N3O3S:

25
NC[C@@H]([C@@H](O)S(N)(=O)=O)[C@H]1CN1
N 0.084 -1.211 -2.150
C -0.845 -0.359 -1.388
C -0.564 -0.420 0.116
C 0.919 -0.279 0.480
O 1.677 -1.385 0.089
S 1.707 1.208 -0.205
N 3.236 1.157 0.362
O 1.799 1.046 -1.624
O 1.086 2.360 0.366
C -1.436 0.546 0.873
C -2.791 0.121 1.278
N -1.730 0.282 2.290
H -0.410 -1.772 -2.827
H 0.741 -0.625 -2.648
H -0.791 0.676 -1.728
H -1.869 -0.696 -1.544
H -0.811 -1.433 0.457
H 1.017 -0.151 1.561
H 1.311 -1.650 -0.780
H 3.290 1.365 1.349
H 3.709 0.300 0.107
H -1.267 1.593 0.664
H -3.587 0.848 1.341
H -3.097 -0.885 1.021
H -1.377 -0.637 2.537

Rotational constants (GHz): 1.171, 0.666, 0.546